## Reaction enthalpies from bond strengths, computed (gas phase, 298.15 K, bond dissociation enthalpies in kJ/mol, machine-learned potential, ±1.9 kJ/mol)

Clc1cnno1 + OO (hydrogen peroxide) → O (water) + Oc1nnoc1Cl; broken H-C in Clc1cnno1 515.1, O-O in OO (hydrogen peroxide) 209.5; formed H-O in O (water) 496.4, C-O in Oc1nnoc1Cl 494.6; ΔH 724.6 - 991.0 = -266.4 kJ/mol

Clc1nc[nH]n1 + CCl (chloromethane) → Cn1cnc(Cl)n1 + Cl (hydrogen chloride); broken N-H in Clc1nc[nH]n1 439.8, C-Cl in CCl (chloromethane) 349.7; formed N-C in Cn1cnc(Cl)n1 385.2, H-Cl in Cl (hydrogen chloride) 431.1; ΔH 789.5 - 816.3 = -26.8 kJ/mol